Vibrations, calculated (gas phase, harmonic)

**CNc1c(F)cccc1[C@@](C)(Nc1nn[nH]n1)SC, C11H15FN6S**

Harmonic vibrations (cm^-1): 28, 34, 51, 73, 80, 127, 135, 152, 175, 180, 191, 222, 234, 249, 276, 308, 314, 331, 338, 347, 406, 420, 445, 500, 537, 540, 570, 582, 595, 656, 714, 722, 740, 747, 757, 794, 798, 837, 848, 899, 909, 925, 968, 978, 987, 997, 1029, 1046, 1063, 1093, 1123, 1136, 1160, 1166, 1176, 1179, 1187, 1192, 1245, 1272, 1273, 1288, 1308, 1333, 1348, 1410, 1456, 1465, 1473, 1477, 1493, 1495, 1502, 1506, 1514, 1517, 1525, 1569, 1586, 1627, 1653, 3026, 3050, 3060, 3108, 3141, 3145, 3148, 3149, 3152, 3197, 3218, 3229, 3452, 3513, 3670
Zero-point energy: 7.306 eV
Entropy at 298.15 K (vibrations below 60 cm^-1 counted as 60): 572.3 J/(mol K)
Rotational constants (GHz): 0.383, 0.347, 0.265

**CNc1c(F)cccc1S(C)(=O)=O, C8H10FNO2S**

Harmonic vibrations (cm^-1): 53, 70, 104, 165, 198, 226, 234, 259, 269, 297, 310, 320, 365, 375, 464, 481, 538, 558, 576, 586, 635, 724, 736, 778, 800, 817, 924, 935, 980, 984, 986, 1072, 1109, 1146, 1153, 1176, 1179, 1231, 1272, 1314, 1330, 1352, 1363, 1456, 1462, 1466, 1481, 1505, 1522, 1527, 1577, 1642, 1657, 3039, 3055, 3124, 3158, 3160, 3174, 3204, 3214, 3226, 3538
Zero-point energy: 4.813 eV
Entropy at 298.15 K (vibrations below 60 cm^-1 counted as 60): 457.7 J/(mol K)
Rotational constants (GHz): 1.120, 0.602, 0.433